**Proton affinities (calculated, gas phase, 298.15 K, ±3 kJ/mol)**

**CC(=O)CSc1cnno1**

ion formed	atom	proton affinity (kJ/mol)
CC(=O)CSc1c[nH+]no1	N	840.6
CC(=O)CSc1cn[nH+]o1	N	820.7

**CC(=O)C[Si](C)(C)CC(=O)c1nc(Cc2nnon2)co1**

ion formed	atom	proton affinity (kJ/mol)
CC(=[OH+])C[Si](C)(C)CC(=O)c1nc(Cc2nnon2)co1	O	943.3
CC(=O)C[Si](C)(C)CC(=O)c1[nH+]c(Cc2nnon2)co1	N	927.1
CC(=O)C[Si](C)(C)CC(=[OH+])c1nc(Cc2nnon2)co1	O	907.7